# Tautomeric equilibria, computed (gas phase, 298.15 K, ±0.5 kcal/mol)

{"tautomer_a": "O=C1OCCC1Br", "tautomer_b": "OC1=C(Br)CCO1", "delta_h_a_to_b_kcal_per_mol": 23.7, "delta_g_a_to_b_kcal_per_mol": 23.2}
{"tautomer_a": "CN(C)C1CC(=O)N(Cl)C1", "tautomer_b": "CN(C)C1C=C(O)N(Cl)C1", "delta_h_a_to_b_kcal_per_mol": 21.6, "delta_g_a_to_b_kcal_per_mol": 21.4}
{"tautomer_a": "NCC(N)C(=O)OCC(F)(F)F", "tautomer_b": "N=CC(N)C(O)OCC(F)(F)F", "delta_h_a_to_b_kcal_per_mol": 18.4, "delta_g_a_to_b_kcal_per_mol": 19.2}
{"tautomer_a": "NCC(N)C(=O)OCC(F)(F)F", "tautomer_b": "N=C(CN)C(O)OCC(F)(F)F", "delta_h_a_to_b_kcal_per_mol": 16.2, "delta_g_a_to_b_kcal_per_mol": 16.6}
{"tautomer_a": "NCC(N)C(=O)OCC(F)(F)F", "tautomer_b": "NC=C(N)C(O)OCC(F)(F)F", "delta_h_a_to_b_kcal_per_mol": 17.7, "delta_g_a_to_b_kcal_per_mol": 17.8}
{"tautomer_a": "NCC(N)C(=O)OCC(F)(F)F", "tautomer_b": "NCC(N)=C(O)OCC(F)(F)F", "delta_h_a_to_b_kcal_per_mol": 21.6, "delta_g_a_to_b_kcal_per_mol": 22.3}